Calculated electron affinities of radicals (gas phase, 298.15 K, ±2 kJ/mol)

radical,anion,electron affinity (kJ/mol)
[CH2]C(=O)c1ccco1,[CH2-]C(=O)c1ccco1,198
[CH2]C(=O)c1ccc(N=[N+]=[N-])o1,[CH2-]C(=O)c1ccc(N=[N+]=[N-])o1,216
[CH2]C(=O)c1ccc(S(C)(=O)=O)o1,[CH2-]C(=O)c1ccc(S(C)(=O)=O)o1,247
[CH2]S(=O)(=O)c1ccc(C(C)=O)o1,[CH2-]S(=O)(=O)c1ccc(C(C)=O)o1,272